Deprotonation enthalpies, computed (isolated molecules, 298.15 K, ±0.02 eV)

CS(=O)(=O)c1cccc(C(=O)OCN)c1:

ion formed                         atom  deprotonation enthalpy (eV)
[CH2-]S(=O)(=O)c1cccc(C(=O)OCN)c1  C     15.566

C=Cc1ccc(C(=O)O)s1:

ion formed             atom  deprotonation enthalpy (eV)
C=Cc1ccc(C(=O)[O-])s1  O     14.558

Oc1cc(Cl)ccc1C(F)(F)F:

ion formed                atom  deprotonation enthalpy (eV)
[O-]c1cc(Cl)ccc1C(F)(F)F  O     14.318

CSc1cccc(B(O)O)c1N:

ion formed              atom  deprotonation enthalpy (eV)
CSc1cccc(B([O-])O)c1N   O     14.835
CSc1cccc(B(O)O)c1[NH-]  N     14.943

CC(C)CC=NCS(C)(=O)=O:

ion formed                 atom  deprotonation enthalpy (eV)
CC(C)CC=N[CH-]S(C)(=O)=O   C     15.519
[CH2-]S(=O)(=O)CN=CCC(C)C  C     15.828

O=CCC=C[N+](=O)[O-]:

ion formed               atom  deprotonation enthalpy (eV)
O=C[CH-]C=C[N+](=O)[O-]  C     14.057

CC(=O)c1cc[nH]c1:

ion formed             atom  deprotonation enthalpy (eV)
[CH2-]C(=O)c1cc[nH]c1  C     16.081

CCC1CCCC(C(=O)OC)N1:

ion formed              atom  deprotonation enthalpy (eV)
CCC1CCC[C-](C(=O)OC)N1  C     16.032
CCC1CCCC(C(=O)OC)[N-]1  N     16.506